Bonds broken and formed, computed (gas phase, 298.15 K, bond dissociation enthalpies in kcal/mol, from a machine-learned potential, ±0.5 kcal/mol):

CC#CC#CCCC#N + F -> CC#CF + C#CCCC#N: ΔH 37.3 kcal/mol
  broken: C-C in CC#CC#CCCC#N 163.3, F-H in F 136.3
  formed: C-F in CC#CF 128.6, C-H in C#CCCC#N 133.7